Tautomeric equilibria (calculated, isolated molecules, 298.15 K, machine-learned potential, ±0.02 eV)

| tautomer A | tautomer B | ΔH (A to B) (eV) | ΔG (A to B) (eV) |
| --- | --- | --- | --- |
| CC(=O)c1cc(C(N)=O)n[nH]1 | C=C(O)C1=CC(C(N)=O)N=N1 | 1.821 | 1.850 |
| CC(=O)c1cc(C(N)=O)n[nH]1 | CC(=O)C1C=C(C(N)=O)N=N1 | 1.437 | 1.441 |
| CC(=O)c1cc(C(N)=O)n[nH]1 | CC(O)=C1C=C(C(=N)O)N=N1 | 1.516 | 1.557 |
| CC(=O)c1cc(C(N)=O)n[nH]1 | CC(O)=C1C=C(C(N)=O)N=N1 | 0.963 | 0.985 |
| CC(=O)c1cc(C)[nH]n1 | CC1=CC(=C(C)O)N=N1 | 0.950 | 0.987 |
| CC(=O)c1cc(C)[nH]n1 | CC(=O)C1C=C(C)N=N1 | 1.290 | 1.304 |
| CC(=O)c1cc(C)[nH]n1 | CC(=O)c1cc(C)n[nH]1 | -0.035 | -0.033 |
| CC(=O)c1cc(C2CC2)n[nH]1 | CC(=O)C1C=C(C2CC2)N=N1 | 1.368 | 1.354 |
| CC(=O)c1cc(C2CC2)n[nH]1 | C=C(O)c1cc(C2CC2)[nH]n1 | 0.510 | 0.537 |
| CC(=O)c1cc(C2CC2)n[nH]1 | CC(O)=C1C=C(C2CC2)N=N1 | 1.019 | 1.034 |
| CC(=O)c1cc(C2CC2)n[nH]1 | C=C(O)c1cc(C2CC2)n[nH]1 | 0.572 | 0.593 |
| CC(=O)c1cc(C=O)[nH]n1 | C=C(O)c1cc(C=O)n[nH]1 | 0.516 | 0.543 |
| CC(=O)c1cc(C=O)[nH]n1 | CC(=O)C1=CC(C=O)N=N1 | 1.510 | 1.491 |
| CC(=O)c1cc(C=O)[nH]n1 | CC(=O)c1cc(C=O)n[nH]1 | -0.025 | -0.021 |
| CC(=O)c1cc(C=O)[nH]n1 | CC(=O)C1=CC(=CO)N=N1 | 1.047 | 1.057 |
| CC(=O)c1cc(C=O)n[nH]1 | CC(=O)C1=CC(=CO)N=N1 | 1.072 | 1.078 |
| CC(=O)c1cc(C=O)n[nH]1 | C=C(O)C1C=C(C=O)N=N1 | 2.008 | 2.014 |
| CC(=O)c1cc(C=O)n[nH]1 | CC(=O)C1C=C(C=O)N=N1 | 1.512 | 1.498 |
| CC(=O)c1cc(C=O)n[nH]1 | CC(O)=C1C=C(C=O)N=N1 | 1.003 | 1.017 |
| CC(=O)c1cc(CN)[nH]n1 | CC(=O)C1C=C(CN)N=N1 | 1.364 | 1.354 |
| CC(=O)c1cc(CN)[nH]n1 | C=C(O)c1cc(CN)[nH]n1 | 0.452 | 0.490 |
| CC(=O)c1cc(CN)[nH]n1 | C=C(O)c1cc(CN)n[nH]1 | 0.600 | 0.615 |
| CC(=O)c1cc(CN)[nH]n1 | CC(=O)c1cc(CN)n[nH]1 | 0.025 | 0.020 |